Calculated conformers (isolated molecules, atoms numbered as in the SMILES, hydrogens last, ±0.4 kJ/mol)

COC(=O)[C@]1(O)SC[C@@H](S(C)(=O)=O)C[C@@H]1C(F)(F)F

conformer	shape	energy above the lowest (kJ/mol)
1	C1-O2-C3-O4 -4°; O2-C3-C5-O6 160°; C3-C5-O6-H23 8°; C8-C9-S10-C11 -168°; C14-C15-C16-F17 -73°; C3 on C5 equatorial; O6 on C5 axial; S10 on C9 equatorial; C16 on C15 axial; hydrogen bond O6-H···O4 2.00 Å	0.0
2	C1-O2-C3-O4 -4°; O2-C3-C5-O6 159°; C3-C5-O6-H23 8°; C8-C9-S10-C11 64°; C14-C15-C16-F17 49°; C3 on C5 equatorial; O6 on C5 axial; S10 on C9 equatorial; C16 on C15 axial; hydrogen bond O6-H···O4 1.99 Å	1.0
3	C1-O2-C3-O4 -4°; O2-C3-C5-O6 158°; C3-C5-O6-H23 11°; C8-C9-S10-C11 -68°; C14-C15-C16-F17 48°; C3 on C5 equatorial; O6 on C5 axial; S10 on C9 equatorial; C16 on C15 axial; hydrogen bond O6-H···O4 2.01 Å	1.4
4	C1-O2-C3-O4 3°; O2-C3-C5-O6 -55°; C3-C5-O6-H23 -72°; C8-C9-S10-C11 -169°; C14-C15-C16-F17 -180°; C3 on C5 equatorial; O6 on C5 axial; S10 on C9 equatorial; C16 on C15 axial	4.0

C[C@]1(C=O)NC[C@H](C#C[C@@H]2[C@@H]3CC[C@H]3S[C@H]2C(F)(F)F)CS1

conformer	shape	energy above the lowest (kJ/mol)
1	C1-C2-C3-O4 -143°; S15-C16-C17-F18 -172°; hydrogen bond N5-H···O4 2.14 Å	0.0
2	C1-C2-C3-O4 -126°; S15-C16-C17-F18 69°	17.4
3	C1-C2-C3-O4 7°; S15-C16-C17-F18 -172°; C1 on C2 axial; C3 on C2 equatorial; C8 on C7 equatorial	17.8
4	C1-C2-C3-O4 -109°; S15-C16-C17-F18 69°	21.5
5	C1-C2-C3-O4 -108°; S15-C16-C17-F18 69°	22.3

CCc1c(S(N)(=O)=O)ccc(CO)c1N

conformer	shape	energy above the lowest (kJ/mol)
1	C1-C2-C3-C4 -101°; C3-C4-S5-N6 176°; C4-S5-N6-H21 119°; C10-C11-C12-O13 -122°; C11-C12-O13-H27 58°; hydrogen bond N15-H···O13 2.12 Å	0.0
2	C1-C2-C3-C4 -100°; C3-C4-S5-N6 -67°; C4-S5-N6-H21 139°; C10-C11-C12-O13 -122°; C11-C12-O13-H27 -177°; hydrogen bond N15-H···O13 2.10 Å	2.8
3	C1-C2-C3-C4 -103°; C3-C4-S5-N6 62°; C4-S5-N6-H21 -135°; C10-C11-C12-O13 -121°; C11-C12-O13-H27 -179°; hydrogen bond N15-H···O13 2.09 Å	4.7
4	C1-C2-C3-C4 -103°; C3-C4-S5-N6 62°; C4-S5-N6-H21 -133°; C10-C11-C12-O13 127°; C11-C12-O13-H27 -52°; hydrogen bond N15-H···O13 2.17 Å	6.6
5	C1-C2-C3-C4 -100°; C3-C4-S5-N6 176°; C4-S5-N6-H21 119°; C10-C11-C12-O13 0°; C11-C12-O13-H27 176°	15.2

O=C(O[C@H]1CC[C@H]2OCCC[C@H]21)[C@H]1N[C@H]2OCCC[C@H]2O1

conformer	shape	energy above the lowest (kJ/mol)
1	O1-C2-O3-C4 -4°; C2-O3-C4-C5 170°; O1-C2-C13-N14 -12°; hydrogen bond N14-H···O1 2.25 Å	0.0
2	O1-C2-O3-C4 -3°; C2-O3-C4-C5 169°; O1-C2-C13-N14 -23°; hydrogen bond N14-H···O1 2.21 Å	3.8
3	O1-C2-O3-C4 -2°; C2-O3-C4-C5 169°; O1-C2-C13-N14 -26°; hydrogen bond N14-H···O1 2.23 Å	3.9
4	O1-C2-O3-C4 -3°; C2-O3-C4-C5 81°; O1-C2-C13-N14 -16°	6.8
5	O1-C2-O3-C4 2°; C2-O3-C4-C5 166°; O1-C2-C13-N14 135°	7.9

O=C(O[C@H]1CC[C@H]2OCCC[C@H]21)[C@H]1N[C@H]2OCCC[C@@H]2O1

conformer	shape	energy above the lowest (kJ/mol)
1	O1-C2-O3-C4 -3°; C2-O3-C4-C5 168°; O1-C2-C13-N14 -27°; hydrogen bond N14-H···O1 2.24 Å	0.0
2	O1-C2-O3-C4 -2°; C2-O3-C4-C5 167°; O1-C2-C13-N14 -29°; hydrogen bond N14-H···O1 2.23 Å	0.0
3	O1-C2-O3-C4 -4°; C2-O3-C4-C5 154°; O1-C2-C13-N14 -28°; hydrogen bond N14-H···O1 2.23 Å	2.6

O=C(O[C@H]1CC[C@H]2OCCC[C@@H]21)[C@@H]1N[C@@H]2OCCC[C@@H]2O1

conformer	shape	energy above the lowest (kJ/mol)
1	O1-C2-O3-C4 3°; C2-O3-C4-C5 150°; O1-C2-C13-N14 -49°; C6 on C7 equatorial; C4 on C12 equatorial; N14 on C15 equatorial; O21 on C20 axial	0.0
2	O1-C2-O3-C4 4°; C2-O3-C4-C5 119°; O1-C2-C13-N14 -57°	16.4
3	O1-C2-O3-C4 3°; C2-O3-C4-C5 75°; O1-C2-C13-N14 30°	21.5
4	O1-C2-O3-C4 5°; C2-O3-C4-C5 -59°; O1-C2-C13-N14 17°	25.9
5	O1-C2-O3-C4 -4°; C2-O3-C4-C5 156°; O1-C2-C13-N14 -139°	26.4